Distorted molecules: calculated forces (kcal/mol/Å, ±0.2) and positions (Å); atoms in the order of the SMILES, hydrogens last

CC(=O)[C@@H]1COC(=O)[C@@H]1C(C)(C)C

Energy above the relaxed shape: 239.0 kcal/mol

atom Fx Fy Fz x y z
C1 117.2 -97.7 87.3 -2.137 0.163 1.644
C2 -107.6 -37.9 -90.8 -1.884 0.318 0.235
O3 53.6 -9.5 19.7 -2.706 1.026 -0.401
C4 73.6 42.9 29.2 -1.208 -0.879 -0.559
C5 179.4 -68.4 -109.0 -1.396 -2.207 0.105
O6 13.2 63.6 21.9 -0.367 -2.506 1.084
C7 -116.8 -61.7 -97.8 0.683 -1.436 0.976
O8 72.8 2.1 76.7 1.616 -1.376 1.627
C9 1.2 49.5 -27.4 0.367 -0.787 -0.349
C10 -108.8 -64.4 -27.0 1.049 0.750 -0.482
C11 202.7 4.6 -74.8 2.402 0.426 -0.635
C12 -191.3 -152.7 64.8 0.505 1.351 -1.761
C13 -243.9 434.6 -548.4 0.781 1.492 0.794
H14 -20.8 42.4 16.5 -2.742 0.860 2.100
H15 19.1 50.8 -34.0 -2.521 -0.909 2.033
H16 -88.4 10.0 -21.3 -0.900 0.106 2.170
H17 -15.2 4.1 17.2 -1.356 -0.858 -1.649
H18 -39.6 60.4 36.4 -1.023 -3.121 -0.729
H19 -136.8 -35.2 58.0 -2.289 -2.411 0.370
H20 -10.6 12.6 24.2 0.851 -1.415 -1.162
H21 -47.9 39.0 47.5 2.855 -0.256 -1.587
H22 3.7 -5.3 19.4 2.817 -0.128 0.175
H23 -61.9 -44.3 10.9 3.255 1.362 -0.760
H24 78.3 -18.4 25.0 -0.761 1.574 -1.888
H25 20.3 -45.3 -48.1 0.651 0.796 -2.601
H26 100.5 230.6 -36.9 0.842 2.176 -1.903
H27 -54.6 -40.4 13.4 1.536 2.455 0.653
H28 18.2 7.5 9.7 -0.280 1.756 0.854
H29 290.4 -373.5 537.5 1.115 1.090 1.348

c1coc(-c2cnn[nH]2)c1

Energy above the relaxed shape: 24.8 kcal/mol

atom Fx Fy Fz x y z
C1 77.1 71.7 90.1 -2.170 -1.311 -0.688
C2 32.1 -22.1 -114.7 -2.213 -0.876 0.693
O3 -29.4 -14.1 -2.7 -1.053 -0.197 1.008
C4 -12.0 12.0 52.5 -0.248 -0.162 -0.123
C5 51.3 -10.9 -114.6 0.973 0.530 0.136
C6 -66.7 -35.6 39.0 2.119 0.808 -0.776
N7 3.9 7.2 -63.1 3.037 1.422 -0.018
N8 13.6 16.5 101.3 2.549 1.669 1.104
N9 13.6 17.5 -4.4 1.353 1.069 1.254
C10 -69.8 -37.0 7.7 -0.846 -0.775 -1.132
H11 -21.4 -13.7 -9.2 -2.846 -1.831 -1.291
H12 -12.9 3.7 33.2 -3.008 -1.016 1.351
H13 3.4 0.9 6.5 2.222 0.528 -1.815
H14 -6.2 5.6 20.8 0.827 1.138 2.085
H15 23.3 -1.8 -42.4 -0.515 -0.944 -2.090